## Computed reaction enthalpies from bond strengths (gas phase, 298.15 K, bond dissociation enthalpies in kcal/mol, from a machine-learned potential, ±0.6 kcal/mol)

COC(=O)C=CC(C=O)CN + ClCl -> Cl + COC(=O)C=CC(C=O)C(N)Cl; broken H-C in COC(=O)C=CC(C=O)CN 92.5, Cl-Cl in ClCl 57.8; formed H-Cl in Cl 103.0, C-Cl in COC(=O)C=CC(C=O)C(N)Cl 80.2; ΔH 150.3 - 183.2 = -32.9 kcal/mol

COC(C=O)C=CC(C)C + [H][H] -> C + CC(C)C=CC(O)C=O; broken C-O in COC(C=O)C=CC(C)C 83.9, H-H in [H][H] 104.1; formed C-H in C 104.7, O-H in CC(C)C=CC(O)C=O 108.7; ΔH 188.0 - 213.4 = -25.4 kcal/mol

COC(C=O)C=Cc1ccncc1 + [H][H] -> COCC=O + C=Cc1ccncc1; broken C-C in COC(C=O)C=Cc1ccncc1 84.9, H-H in [H][H] 104.1; formed C-H in COCC=O 82.9, C-H in C=Cc1ccncc1 111.1; ΔH 189.0 - 194.0 = -5.0 kcal/mol